# Computed electron affinities of radicals (gas phase, 298.15 K, from a machine-learned potential, ±0.02 eV)

| radical | anion | electron affinity (eV) |
| --- | --- | --- |
| NCOC(=O)[CH]C1CC1 | NCOC(=O)[CH-]C1CC1 | 1.514 |
| C=NC(=O)[CH]C(F)(F)F | C=NC(=O)[CH-]C(F)(F)F | 2.998 |
| N#Cc1ccc(COP(=O)(O)OP([O])(=O)O)cc1 | N#Cc1ccc(COP(=O)(O)OP(=O)([O-])O)cc1 | 5.649 |
| N#Cc1ccc(COP([O])(=O)OP(=O)(O)O)cc1 | N#Cc1ccc(COP(=O)([O-])OP(=O)(O)O)cc1 | 5.693 |